**Bonds broken and formed (calculated, isolated molecules, 298.15 K, bond dissociation enthalpies in kJ/mol, machine-learned potential, ±2 kJ/mol)**

FC(F)C1CCCS1 + N (ammonia) -> NC(F)F + C1CCSC1; broken C-C in FC(F)C1CCCS1 363, N-H in N (ammonia) 449; formed C-N in NC(F)F 419, C-H in C1CCSC1 382; ΔH 812 - 801 = 11 kJ/mol